## Bond dissociation enthalpy by substituent (computed, gas phase, 298.15 K, ±0.5 kcal/mol)

{"substituent": "phenyl", "molecule": "BrN1CCN(c2ccccc2)CC1", "product": "BrN1C[CH]N(c2ccccc2)CC1 + [H]", "bond_dissociation_enthalpy_kcal_per_mol": 91.0}
{"substituent": "isopropyl", "molecule": "CC(C)N1CCN(Br)CC1", "product": "CC(C)N1[CH]CN(Br)CC1 + [H]", "bond_dissociation_enthalpy_kcal_per_mol": 91.6}
{"substituent": "methyl", "molecule": "CN1CCN(Br)CC1", "product": "CN1[CH]CN(Br)CC1 + [H]", "bond_dissociation_enthalpy_kcal_per_mol": 91.6}
{"substituent": "tert-butyl", "molecule": "CC(C)(C)N1CCN(Br)CC1", "product": "CC(C)(C)N1[CH]CN(Br)CC1 + [H]", "bond_dissociation_enthalpy_kcal_per_mol": 91.9}
{"substituent": "H", "molecule": "BrN1CCNCC1", "product": "BrN1C[CH]NCC1 + [H]", "bond_dissociation_enthalpy_kcal_per_mol": 92.0}
{"substituent": "vinyl", "molecule": "C=CN1CCN(Br)CC1", "product": "C=CN1[CH]CN(Br)CC1 + [H]", "bond_dissociation_enthalpy_kcal_per_mol": 92.5}
{"substituent": "hydroxymethyl", "molecule": "OCN1CCN(Br)CC1", "product": "OCN1[CH]CN(Br)CC1 + [H]", "bond_dissociation_enthalpy_kcal_per_mol": 92.7}
{"substituent": "ethyl", "molecule": "CCN1CCN(Br)CC1", "product": "CCN1[CH]CN(Br)CC1 + [H]", "bond_dissociation_enthalpy_kcal_per_mol": 92.9}
{"substituent": "aminomethyl", "molecule": "NCN1CCN(Br)CC1", "product": "NCN1[CH]CN(Br)CC1 + [H]", "bond_dissociation_enthalpy_kcal_per_mol": 93.1}
{"substituent": "benzyl", "molecule": "BrN1CCN(Cc2ccccc2)CC1", "product": "BrN1C[CH]N(Cc2ccccc2)CC1 + [H]", "bond_dissociation_enthalpy_kcal_per_mol": 93.1}
{"substituent": "dimethylamino", "molecule": "CN(C)N1CCN(Br)CC1", "product": "CN(C)N1[CH]CN(Br)CC1 + [H]", "bond_dissociation_enthalpy_kcal_per_mol": 93.1}
{"substituent": "carbamoyl", "molecule": "NC(=O)N1CCN(Br)CC1", "product": "NC(=O)N1[CH]CN(Br)CC1 + [H]", "bond_dissociation_enthalpy_kcal_per_mol": 93.2}
{"substituent": "cyclopropyl", "molecule": "BrN1CCN(C2CC2)CC1", "product": "BrN1C[CH]N(C2CC2)CC1 + [H]", "bond_dissociation_enthalpy_kcal_per_mol": 93.4}
{"substituent": "mercapto", "molecule": "SN1CCN(Br)CC1", "product": "SN1[CH]CN(Br)CC1 + [H]", "bond_dissociation_enthalpy_kcal_per_mol": 93.6}
{"substituent": "acetyl", "molecule": "CC(=O)N1CCN(Br)CC1", "product": "CC(=O)N1[CH]CN(Br)CC1 + [H]", "bond_dissociation_enthalpy_kcal_per_mol": 93.7}
{"substituent": "amino", "molecule": "NN1CCN(Br)CC1", "product": "NN1[CH]CN(Br)CC1 + [H]", "bond_dissociation_enthalpy_kcal_per_mol": 93.7}
{"substituent": "methylthio", "molecule": "CSN1CCN(Br)CC1", "product": "CSN1[CH]CN(Br)CC1 + [H]", "bond_dissociation_enthalpy_kcal_per_mol": 93.8}
{"substituent": "formyl", "molecule": "O=CN1CCN(Br)CC1", "product": "O=CN1[CH]CN(Br)CC1 + [H]", "bond_dissociation_enthalpy_kcal_per_mol": 94.1}
{"substituent": "ethynyl", "molecule": "C#CN1CCN(Br)CC1", "product": "C#CN1[CH]CN(Br)CC1 + [H]", "bond_dissociation_enthalpy_kcal_per_mol": 94.4}
{"substituent": "acetoxy", "molecule": "CC(=O)ON1CCN(Br)CC1", "product": "CC(=O)ON1[CH]CN(Br)CC1 + [H]", "bond_dissociation_enthalpy_kcal_per_mol": 94.4}
{"substituent": "nitro", "molecule": "O=[N+]([O-])N1CCN(Br)CC1", "product": "O=[N+]([O-])N1[CH]CN(Br)CC1 + [H]", "bond_dissociation_enthalpy_kcal_per_mol": 94.5}
{"substituent": "methoxycarbonyl", "molecule": "COC(=O)N1CCN(Br)CC1", "product": "COC(=O)N1[CH]CN(Br)CC1 + [H]", "bond_dissociation_enthalpy_kcal_per_mol": 94.6}
{"substituent": "methylsulfonyl", "molecule": "CS(=O)(=O)N1CCN(Br)CC1", "product": "CS(=O)(=O)N1[CH]CN(Br)CC1 + [H]", "bond_dissociation_enthalpy_kcal_per_mol": 94.7}
{"substituent": "acetamido", "molecule": "CC(=O)NN1CCN(Br)CC1", "product": "CC(=O)NN1[CH]CN(Br)CC1 + [H]", "bond_dissociation_enthalpy_kcal_per_mol": 94.9}
{"substituent": "carboxy", "molecule": "O=C(O)N1CCN(Br)CC1", "product": "O=C(O)N1[CH]CN(Br)CC1 + [H]", "bond_dissociation_enthalpy_kcal_per_mol": 95.1}
{"substituent": "trifluoromethyl", "molecule": "FC(F)(F)N1CCN(Br)CC1", "product": "FC(F)(F)N1[CH]CN(Br)CC1 + [H]", "bond_dissociation_enthalpy_kcal_per_mol": 95.2}
{"substituent": "cyano", "molecule": "N#CN1CCN(Br)CC1", "product": "N#CN1[CH]CN(Br)CC1 + [H]", "bond_dissociation_enthalpy_kcal_per_mol": 95.7}
{"substituent": "hydroxy", "molecule": "ON1CCN(Br)CC1", "product": "ON1[CH]CN(Br)CC1 + [H]", "bond_dissociation_enthalpy_kcal_per_mol": 96.0}
{"substituent": "methoxy", "molecule": "CON1CCN(Br)CC1", "product": "CON1[CH]CN(Br)CC1 + [H]", "bond_dissociation_enthalpy_kcal_per_mol": 96.0}
{"substituent": "fluoro", "molecule": "FN1CCN(Br)CC1", "product": "FN1[CH]CN(Br)CC1 + [H]", "bond_dissociation_enthalpy_kcal_per_mol": 97.3}